**Geometry, calculated (isolated molecules, Å, at the energy minimum)**

11
C5H3NOS
O -0.396 -1.948 3.785
N -0.287 -1.394 2.717
C -0.792 0.881 -1.668
H 1.265 1.132 -2.271
S -1.626 0.220 -0.334
C 0.565 0.774 -1.534
H -1.344 1.315 -2.484
C -0.145 -0.218 0.437
C 0.942 0.142 -0.324
C -0.141 -0.862 1.693
H 1.958 -0.043 -0.015
SMILES: [O-][N+]#Cc1cccs1